Distorted molecules: calculated positions (Å) and forces (eV/Å, ±0.009); atoms in the order of the SMILES, hydrogens last

COC/C(O)=C\C(=O)CCc1ccccc1

Energy above the relaxed shape: 0.379 eV

{"atoms": ["C", "O", "C", "C", "O", "C", "C", "O", "C", "C", "C", "C", "C", "C", "C", "C", "H", "H", "H", "H", "H", "H", "H", "H", "H", "H", "H", "H", "H", "H", "H", "H"],
 "positions": [[-0.572, -3.238, 3.942], [-0.423, -3.479, 2.559], [-0.696, -2.325, 1.788], [-0.525, -2.709, 0.341], [-0.173, -3.982, 0.121], [-0.699, -1.874, -0.705], [-1.087, -0.482, -0.538], [-1.28, 0.032, 0.558], [-1.29, 0.31, -1.817], [-1.247, 1.822, -1.61], [0.154, 2.326, -1.387], [0.675, 2.475, -0.101], [1.943, 2.901, -0.012], [2.788, 3.207, -1.006], [2.278, 3.063, -2.292], [0.971, 2.627, -2.477], [0.107, -2.448, 4.271], [-1.598, -2.946, 4.176], [-0.331, -4.162, 4.457], [-0.016, -1.509, 2.044], [-1.711, -1.962, 1.965], [-0.102, -4.406, 0.988], [-0.541, -2.264, -1.7], [-2.265, 0.007, -2.212], [-0.548, -0.003, -2.554], [-1.876, 2.076, -0.758], [-1.667, 2.307, -2.491], [0.051, 2.234, 0.748], [2.37, 3.024, 1.091], [3.803, 3.548, -0.86], [2.896, 3.297, -3.149], [0.576, 2.525, -3.48]],
 "forces": [[0.017, -0.016, 0.008], [-0.002, 0.018, -0.011], [-0.012, -0.031, 0.012], [-0.008, 0.011, -0.038], [0.002, 0.007, -0.006], [-0.008, 0.008, 0.016], [0.012, -0.018, 0.013], [0.006, 0.008, -0.002], [-0.013, -0.019, -0.019], [0.01, -0.008, -0.051], [-0.44, -0.144, -0.144], [-1.977, -0.652, -1.16], [2.395, 0.685, 6.261], [0.668, 0.271, -2.307], [0.211, 0.085, -0.453], [0.005, 0.0, -0.018], [-0.001, -0.002, 0.002], [-0.006, 0.006, -0.001], [-0.005, 0.012, -0.002], [0.011, 0.012, 0.006], [-0.002, -0.001, -0.005], [0.005, -0.007, 0.016], [0.0, -0.002, -0.003], [0.018, 0.009, 0.008], [-0.009, 0.007, 0.005], [-0.003, 0.008, 0.012], [-0.015, 0.007, -0.017], [0.185, 0.061, 0.051], [-0.888, -0.256, -2.303], [-0.117, -0.043, 0.184], [-0.041, -0.016, -0.05], [0.002, 0.0, -0.003]]}

COCc1ccc(CN)o1

Energy above the relaxed shape: 1.465 eV

{"atoms": ["C", "O", "C", "C", "C", "C", "C", "C", "N", "O", "H", "H", "H", "H", "H", "H", "H", "H", "H", "H", "H"],
 "positions": [[2.031, 0.384, 2.115], [2.108, 1.246, 1.035], [2.228, 0.559, -0.179], [0.885, -0.177, -0.461], [0.614, -1.528, -0.64], [-0.736, -1.633, -0.82], [-1.252, -0.372, -0.913], [-2.531, 0.271, -1.184], [-3.108, 1.08, -0.125], [-0.168, 0.522, -0.754], [2.937, -0.316, 2.157], [2.127, 1.002, 3.128], [1.24, -0.235, 2.118], [2.892, -0.164, -0.187], [2.278, 1.366, -0.916], [1.283, -2.329, -0.355], [-1.342, -2.47, -0.881], [-2.576, 0.871, -2.048], [-3.247, -0.47, -1.462], [-3.324, 0.419, 0.613], [-2.516, 1.783, 0.134]],
 "forces": [[4.782, 1.787, 2.99], [0.41, 0.513, 0.281], [-6.37, 2.997, -0.519], [2.887, -1.745, -0.861], [2.697, 0.622, 1.917], [-2.145, 1.485, -0.619], [1.941, 0.797, -0.208], [-0.979, 0.051, 0.231], [-2.115, -2.746, -0.709], [-2.676, 0.792, 0.12], [-0.825, 0.823, -0.195], [-0.552, -1.17, -2.283], [-3.254, -1.83, -0.001], [3.963, -3.042, -0.09], [0.68, -0.495, -0.117], [0.04, 0.102, -0.312], [-0.771, -1.557, -0.18], [0.853, 0.883, -1.234], [-0.516, -0.916, 0.185], [0.174, 0.773, 0.441], [1.773, 1.878, 1.165]]}